Calculated acidities (gas phase, 298.15 K, machine-learned potential, ±1.9 kJ/mol):

**COc1ccc(F)[nH]1**

ion formed       atom  deprotonation enthalpy (kJ/mol)
COc1ccc(F)[n-]1  N     1443.2

**C#CCCC[N+](=O)[O-]**

ion formed              atom  deprotonation enthalpy (kJ/mol)
C#CCC[CH-][N+](=O)[O-]  C     1470.2
[C-]#CCCC[N+](=O)[O-]   C     1550.5